## Fish of single atoms of Zn, Zn15, calculated

Start (Å):
Zn 6.89 -0.03 0.17
Zn 4.70 1.10 -0.07
Zn 2.47 2.15 0.00
Zn 0.33 3.22 -0.06
Zn -1.46 2.08 -0.01
Zn -3.41 0.59 -0.02
Zn -5.26 -1.11 -0.03
Zn -7.00 -2.48 -0.07
Zn -6.99 0.04 -0.12
Zn -6.96 2.41 -0.03
Zn -5.21 1.00 -0.00
Zn -1.54 -2.03 0.07
Zn 0.24 -3.32 0.02
Zn 2.57 -2.24 -0.15
Zn 4.84 -1.13 -0.08

Relaxed: Zn15
Energy released: 11.9 eV, ±2%

Relaxed positions (Å):
Zn 2.09 0.64 1.70
Zn 3.54 1.00 -0.38
Zn 1.45 2.59 0.02
Zn -0.77 3.85 0.61
Zn -2.32 1.70 0.76
Zn -2.62 -1.28 -2.45
Zn -1.01 -2.47 1.42
Zn -3.00 -2.51 -0.17
Zn -5.56 -1.82 -0.19
Zn -3.80 0.13 -0.59
Zn -2.79 -0.62 1.70
Zn -0.53 -1.80 -1.06
Zn -1.35 0.74 -1.49
Zn -0.35 -0.01 0.96
Zn 1.22 0.14 -1.22

Heated to 2200 K, 1.5 ps at each temperature: 15 Zn


## Snake of single atoms of N, N12

Start (Å):
N -0.07 -0.04 -0.01
N 0.68 1.18 -0.07
N 1.97 1.89 -0.07
N 3.06 0.98 -0.01
N 3.86 -0.25 -0.06
N 4.58 -1.51 0.01
N 5.81 -1.91 -0.02
N 6.82 -0.80 -0.04
N 7.64 0.41 -0.04
N 8.42 1.57 -0.04
N 9.81 1.82 -0.01
N 10.72 0.53 -0.01

Relaxed: N6 and 3 N2
Energy released: 25.7 eV, ±2%

Relaxed positions (Å):
N 2.37 1.59 -0.78
N 1.35 1.21 -0.89
N 4.87 3.69 0.07
N 5.22 2.64 -0.16
N 5.65 1.54 -0.54
N 3.82 -3.52 0.40
N 4.06 -4.50 -0.04
N 6.39 -1.52 -0.02
N 5.96 -0.49 0.17
N 5.42 0.58 0.51
N 8.70 0.96 0.51
N 9.51 1.69 0.40

Heated to 2200 K, 1.5 ps at each temperature: 6 N2


## Spider of single atoms of S, S39

Start (Å):
S 2.43 -0.11 -0.05
S 1.46 1.93 0.04
S -0.48 2.09 0.01
S -1.89 0.99 -0.00
S -2.00 -0.96 0.00
S -0.55 -2.06 -0.02
S 1.37 -1.78 0.15
S 3.99 1.59 1.10
S 5.78 2.49 1.84
S 7.18 2.96 0.07
S 8.40 3.51 -1.54
S 1.77 4.10 1.14
S 2.36 5.95 1.72
S 2.81 7.09 0.15
S 3.30 8.48 -1.67
S -1.62 3.93 1.00
S -2.45 5.62 1.73
S -2.99 7.00 0.02
S -3.56 8.33 -1.49
S -3.99 1.69 1.10
S -5.76 2.32 1.84
S -7.09 2.91 0.21
S -8.35 3.45 -1.47
S -3.99 -1.64 1.07
S -5.84 -2.34 1.84
S -7.10 -3.00 0.15
S -8.42 -3.58 -1.51
S -1.69 -4.02 1.14
S -2.33 -5.84 1.82
S -2.92 -7.06 0.01
S -3.34 -8.46 -1.57
S 1.76 -4.06 1.08
S 2.50 -5.77 1.88
S 2.98 -7.13 0.18
S 3.61 -8.38 -1.54
S 4.00 -1.60 1.05
S 5.67 -2.26 1.78
S 7.16 -2.97 0.08
S 8.40 -3.41 -1.56

Relaxed: S7 and 8 S4
Energy released: 32.4 eV, ±2%

Relaxed positions (Å):
S 2.56 -0.26 -1.47
S 1.70 1.45 -0.62
S 0.60 2.31 -2.05
S -1.24 1.18 -2.24
S -1.31 -0.13 -0.74
S -0.31 -1.81 -1.46
S 1.50 -1.73 -0.53
S 4.68 0.71 1.32
S 5.55 1.19 2.94
S 8.18 -0.24 0.51
S 7.84 1.35 -0.46
S 0.21 4.08 1.10
S -0.14 4.82 2.81
S -0.22 7.37 -0.42
S -0.50 8.81 -1.63
S -1.70 3.96 0.15
S -2.90 4.66 1.45
S -3.09 6.96 -1.42
S -2.51 8.52 -2.33
S -1.95 1.33 2.73
S -3.54 1.33 3.76
S -4.52 1.79 -0.20
S -4.96 0.55 -1.57
S -1.12 -0.61 2.93
S -2.30 -1.57 4.08
S -4.66 -0.97 1.22
S -5.04 -1.34 -0.60
S -2.32 -3.73 0.83
S -3.31 -4.79 2.04
S -3.27 -6.78 -0.99
S -2.65 -8.22 -2.06
S -0.29 -3.91 1.49
S -0.37 -5.08 2.98
S -0.28 -6.99 -0.30
S -0.57 -8.37 -1.59
S 4.30 -1.40 1.55
S 5.00 -1.81 3.27
S 7.17 -1.76 -0.61
S 6.38 -0.84 -2.07

Heated to 2200 K, 1.5 ps at each temperature: S7, 6 S4 and 4 S2


## Tree of single atoms of C, H and S, C4H4S4

Start (Å):
S 0.08 -0.08 -0.03
H -0.15 1.33 0.09
C -0.00 2.59 0.01
S 0.07 3.94 0.06
H 0.05 5.23 0.04
C -0.07 6.50 -0.04
S -2.70 2.75 -0.03
H -1.43 2.22 0.03
C 1.43 2.38 0.06
S 2.80 2.80 0.05
H -1.91 5.08 -0.07
C 1.89 5.19 -0.05

Relaxed: C4HS2, H2S and HS
Energy released: 20.3 eV, ±2%